## Reaction enthalpies from bond strengths (calculated, isolated molecules, 298.15 K, bond dissociation enthalpies in kJ/mol, from a machine-learned potential, ±2 kJ/mol)

COC1CCC(=O)C([N+](=O)[O-])C1 + hydrogen peroxide (OO) -> methyl hydroperoxide (COO) + O=C1CCC(O)CC1[N+](=O)[O-]; broken O-C in COC1CCC(=O)C([N+](=O)[O-])C1 366.2, O-O in hydrogen peroxide (OO) 209.5; formed O-O in methyl hydroperoxide (COO) 184.3, C-O in O=C1CCC(O)CC1[N+](=O)[O-] 403.0; ΔH 575.7 - 587.3 = -11.6 kJ/mol

COC1CCCCC1=O + methane (C) -> ethane (CC) + O=C1CCCCC1O; broken C-O in COC1CCCCC1=O 343.5, C-H in methane (C) 438.0; formed C-C in ethane (CC) 376.5, O-H in O=C1CCCCC1O 450.7; ΔH 781.5 - 827.2 = -45.7 kJ/mol